Relaxed molecules, calculated positions (Å). Atoms in the order of the SMILES, hydrogens last

COC(=O)c1cc(CCl)[nH]n1

Double bond: C3=O4
Aromatic bonds: C5:C6, C5:N11, C6:C7, C7:N10, N10:N11

18
COC(=O)c1cc(CCl)[nH]n1
C 3.395 1.844 -0.017
O 2.210 1.187 -0.477
C 1.387 0.800 0.499
O 1.593 0.982 1.675
C 0.179 0.117 -0.001
C -0.864 -0.381 0.806
C -1.754 -0.931 -0.084
C -3.079 -1.563 0.125
Cl -3.256 -3.061 -0.841
N -1.220 -0.737 -1.316
N -0.039 -0.114 -1.294
H 3.947 2.102 -0.912
H 3.137 2.736 0.548
H 3.975 1.177 0.615
H -0.937 -0.335 1.878
H -3.204 -1.830 1.168
H -3.894 -0.912 -0.180
H -1.577 -1.082 -2.190

NC(=O)C(=S)COc1ccccc1

Double bonds: C2=O3, C4=S5
Aromatic bonds: C8:C9, C8:C13, C9:C10, C10:C11, C11:C12, C12:C13

22
NC(=O)C(=S)COc1ccccc1
N 1.014 -1.836 3.625
C 1.251 -1.945 2.306
O 2.272 -2.402 1.822
C 0.144 -1.454 1.387
S -1.240 -0.812 1.917
C 0.480 -1.660 -0.069
O -0.495 -1.185 -0.955
C -0.528 0.157 -1.214
C -1.511 0.563 -2.115
C -1.625 1.901 -2.457
C -0.763 2.847 -1.908
C 0.211 2.435 -1.011
C 0.336 1.093 -0.654
H 0.146 -1.448 3.948
H 1.716 -2.152 4.267
H 1.468 -1.243 -0.274
H 0.558 -2.734 -0.240
H -2.171 -0.184 -2.531
H -2.390 2.206 -3.157
H -0.853 3.890 -2.174
H 0.885 3.157 -0.571
H 1.095 0.805 0.057

CC(=O)[C@@H]1C(=O)NC(=O)[C@H]1OC(F)(F)F

Double bonds: C2=O3, C5=O6, C8=O9

21
CC(=O)[C@@H]1C(=O)NC(=O)[C@H]1OC(F)(F)F
C -0.712 0.680 2.618
C -0.966 0.225 1.215
O -2.001 -0.273 0.845
C 0.178 0.446 0.219
C 0.179 1.898 -0.257
O 0.167 2.888 0.426
N 0.200 1.877 -1.637
C 0.238 0.612 -2.202
O 0.370 0.362 -3.366
C 0.054 -0.379 -1.055
O 1.051 -1.383 -1.195
C 0.749 -2.564 -0.623
F 1.767 -3.377 -0.805
F -0.344 -3.118 -1.139
F 0.535 -2.440 0.696
H 0.099 0.086 3.041
H -0.384 1.720 2.604
H -1.609 0.565 3.217
H 1.136 0.265 0.708
H 0.239 2.720 -2.188
H -0.947 -0.807 -1.130

CN(C)[C@@H]1C=CCC[C@@H]1C(F)(F)F

Double bond: C5=C6

27
CN(C)[C@@H]1C=CCC[C@@H]1C(F)(F)F
C -2.576 -0.904 -0.650
N -1.412 -0.035 -0.628
C -1.697 1.170 0.133
C -0.210 -0.771 -0.216
C -0.144 -1.071 1.261
C 0.828 -0.660 2.077
C 1.988 0.181 1.634
C 1.717 0.860 0.298
C 1.121 -0.150 -0.681
C 1.058 0.406 -2.085
F 0.424 1.579 -2.168
F 2.304 0.619 -2.554
F 0.470 -0.438 -2.937
H -2.373 -1.771 -1.278
H -3.414 -0.361 -1.082
H -2.882 -1.258 0.346
H -1.834 0.985 1.207
H -0.904 1.900 0.003
H -2.613 1.609 -0.258
H -0.290 -1.726 -0.739
H -0.951 -1.671 1.667
H 0.799 -0.955 3.120
H 2.211 0.929 2.395
H 2.880 -0.449 1.557
H 1.033 1.693 0.444
H 2.640 1.268 -0.113
H 1.828 -0.980 -0.755

CO/C=C/C=N\c1ccccc1

Double bonds: C3=C4, C5=N6
Aromatic bonds: C7:C8, C7:C12, C8:C9, C9:C10, C10:C11, C11:C12

23
CO/C=C/C=N\c1ccccc1
C -1.850 -2.482 1.494
O -0.975 -2.405 2.611
C 0.012 -1.504 2.520
C 0.270 -0.667 1.500
C 1.401 0.238 1.606
N 1.793 1.094 0.741
C 1.075 1.205 -0.469
C 1.451 0.448 -1.578
C 0.778 0.598 -2.785
C -0.269 1.507 -2.900
C -0.638 2.267 -1.795
C 0.030 2.121 -0.585
H -2.576 -3.249 1.735
H -2.353 -1.527 1.336
H -1.299 -2.756 0.595
H 0.627 -1.512 3.409
H -0.333 -0.641 0.605
H 1.982 0.179 2.526
H 2.275 -0.246 -1.487
H 1.078 0.007 -3.639
H -0.787 1.625 -3.841
H -1.448 2.979 -1.874
H -0.244 2.718 0.275

CC(=O)N[C@@H]1CCC=C1C(=O)O

Double bonds: C2=O3, C8=C9, C10=O11

23
CC(=O)N[C@@H]1CCC=C1C(=O)O
C 1.085 -0.417 -2.970
C 0.681 0.211 -1.659
O 1.439 0.930 -1.028
N -0.582 -0.073 -1.241
C -1.076 0.255 0.092
C -0.893 1.730 0.513
C 0.228 1.750 1.567
C 0.366 0.315 1.968
C -0.347 -0.496 1.179
C -0.409 -1.958 1.233
O -1.017 -2.636 0.435
O 0.273 -2.496 2.264
H 0.242 -0.816 -3.530
H 1.785 -1.225 -2.762
H 1.602 0.329 -3.568
H -1.057 -0.825 -1.708
H -2.130 -0.017 0.075
H -1.825 2.075 0.961
H -0.673 2.361 -0.342
H 1.171 2.097 1.144
H -0.014 2.386 2.420
H 0.994 -0.028 2.778
H 0.162 -3.452 2.185

O=C1C=CC=C[C@@H]1OC(F)(F)F

Double bonds: O1=C2, C3=C4, C5=C6

17
O=C1C=CC=C[C@@H]1OC(F)(F)F
O -0.161 -2.250 0.713
C -0.236 -1.335 -0.075
C -0.558 -1.524 -1.496
C -0.315 -0.543 -2.387
C 0.235 0.748 -1.989
C 0.421 1.051 -0.699
C -0.034 0.115 0.375
O 0.863 0.150 1.483
C 0.344 0.604 2.632
F 1.274 0.538 3.561
F -0.060 1.881 2.528
F -0.719 -0.093 3.034
H -0.884 -2.509 -1.795
H -0.486 -0.721 -3.440
H 0.508 1.453 -2.761
H 0.839 1.994 -0.379
H -1.032 0.441 0.695

C=C(/C=C\C1CCC1)COC

Double bonds: C1=C2, C3=C4

27
C=C(/C=C\C1CCC1)COC
C 0.454 1.917 0.997
C 1.363 0.946 0.848
C 1.588 0.222 -0.410
C 0.645 -0.238 -1.246
C -0.829 -0.147 -1.085
C -1.630 0.783 -2.038
C -2.744 -0.284 -2.074
C -1.695 -1.317 -1.614
C 2.273 0.562 1.986
O 2.309 -0.830 2.224
C 1.056 -1.332 2.632
H -0.147 2.264 0.168
H 0.322 2.408 1.953
H 2.625 0.005 -0.645
H 0.982 -0.754 -2.141
H -1.094 0.080 -0.052
H -1.876 1.780 -1.679
H -1.127 0.864 -3.002
H -3.488 -0.105 -1.299
H -3.251 -0.457 -3.020
H -1.211 -1.792 -2.469
H -1.996 -2.085 -0.905
H 1.973 1.100 2.894
H 3.300 0.839 1.745
H 1.196 -2.383 2.866
H 0.695 -0.809 3.524
H 0.307 -1.236 1.842